Enthalpies of isomers, calculated (gas phase, 298.15 K)

C6H9NO2S (±0.2 kcal/mol)

isomer	relative enthalpy (kcal/mol)
CS[C@H](C=O)/C=C/C(N)=O	0.0
CS[C@H](C=O)/C=C\C(N)=O	0.5

C15H12BrN (±0.7 kcal/mol)

isomer	relative enthalpy (kcal/mol)
Brc1cccc2cc(Cc3ccccc3)[nH]c12	0.0
Brc1ccc2c(Cc3ccccc3)c[nH]c2c1	3.0
Brc1cc2cccc(Cc3ccccc3)c2[nH]1	3.1